**Computed vibrations of O=C(O)[C@@H](CF)Cc1ccccc1, C10H11FO2 (isolated molecules, harmonic)**

Frequencies (harmonic, cm-1): 33, 51, 66, 82, 138, 189, 196, 256, 364, 383, 392, 413, 486, 498, 568, 617, 628, 639, 714, 740, 768, 802, 846, 866, 912, 937, 992, 996, 1008, 1019, 1048, 1052, 1079, 1104, 1130, 1172, 1177, 1201, 1224, 1237, 1248, 1296, 1324, 1337, 1365, 1371, 1407, 1446, 1490, 1495, 1519, 1534, 1632, 1655, 1810, 3053, 3072, 3086, 3121, 3145, 3173, 3174, 3187, 3196, 3208, 3766
Zero-point energy: 121.7 kcal/mol
Entropy at 298.15 K (vibrations below 60 cm^-1 counted as 60): 454.4 J/(mol K)
Rotational constants (GHz): 1.092, 0.638, 0.481